**Computed reaction enthalpies from bond strengths (gas phase, 298.15 K, bond dissociation enthalpies in kcal/mol, machine-learned potential, ±0.5 kcal/mol)**

COC(=O)CB(C)C + O -> COC(=O)CO + CBC
Broken: C-B in COC(=O)CB(C)C 100.7, O-H in O 118.6
Formed: C-O in COC(=O)CO 90.9, B-H in CBC 103.8
ΔH = 219.3 - 194.7 = 24.6 kcal/mol

CC(C)(C)C1CCCC1Cc1ccccc1 + F -> CF + CC(C)C1CCCC1Cc1ccccc1
Broken: C-C in CC(C)(C)C1CCCC1Cc1ccccc1 85.9, F-H in F 136.3
Formed: C-F in CF 110.3, C-H in CC(C)C1CCCC1Cc1ccccc1 96.4
ΔH = 222.2 - 206.7 = 15.5 kcal/mol

COCC[SiH2]C=O + C -> CC[SiH2]C=O + COC
Broken: C-C in COCC[SiH2]C=O 85.4, C-H in C 104.7
Formed: C-C in CC[SiH2]C=O 86.8, C-H in COC 96.1
ΔH = 190.1 - 182.9 = 7.2 kcal/mol

CN(C)c1csc(C(C)(C)C)n1 + [H][H] -> CN(C)c1cscn1 + CC(C)C
Broken: C-C in CN(C)c1csc(C(C)(C)C)n1 101.7, H-H in [H][H] 104.1
Formed: C-H in CN(C)c1cscn1 111.4, C-H in CC(C)C 96.8
ΔH = 205.8 - 208.2 = -2.4 kcal/mol

C=Cc1cccc(C(=O)O)n1 + ClCl -> Cl + C=Cc1cc(Cl)cc(C(=O)O)n1
Broken: H-C in C=Cc1cccc(C(=O)O)n1 112.8, Cl-Cl in ClCl 57.8
Formed: H-Cl in Cl 103.0, C-Cl in C=Cc1cc(Cl)cc(C(=O)O)n1 96.0
ΔH = 170.6 - 199.0 = -28.4 kcal/mol